# Tautomers (computed, isolated molecules, 298.15 K, from a machine-learned potential, ±0.02 eV)

tautomer A           tautomer B               ΔH (A to B) (eV)  ΔG (A to B) (eV)  B at equilibrium (%)
Oc1cc(-c2cccs2)ccn1  O=c1cc(-c2cccs2)cc[nH]1  0.031             0.025             28
OB(O)c1ccnc(O)c1     O=c1cc(B(O)O)cc[nH]1     0.022             0.017             34
Oc1cc(Br)ccn1        O=c1cc(Br)cc[nH]1        0.028             0.021             30
Oc1cc(C(F)(F)F)ccn1  O=c1cc(C(F)(F)F)cc[nH]1  0.028             0.021             30
Oc1cc(C(F)F)ccn1     O=c1cc(C(F)F)cc[nH]1     0.008             -0.003            53
Oc1cc(C2CO2)ccn1     O=c1cc(C2CO2)cc[nH]1     0.017             0.015             36